**Calculated bond dissociation enthalpies (gas phase, 298.15 K, machine-learned potential, ±1.8 kJ/mol)**

**CN=C[SiH3]**

bond  radicals formed                       bond dissociation enthalpy (kJ/mol)
C-N   methyl radical ([CH3]) + [N]=C[SiH3]  277.6
C-Si  [CH]=NC + [SiH3]                      327.9
C-H   [CH2]N=C[SiH3] + hydrogen atom ([H])  355.1
C-H   CN=[C][SiH3] + hydrogen atom ([H])    363.4
Si-H  CN=C[SiH2] + hydrogen atom ([H])      367.1

**CN=C[Si](C)(C)C**

bond  radicals formed                            bond dissociation enthalpy (kJ/mol)
C-N   methyl radical ([CH3]) + C[Si](C)(C)C=[N]  280.5
C-Si  [CH]=NC + C[Si](C)C                        359.1
C-H   [CH2]N=C[Si](C)(C)C + hydrogen atom ([H])  364.0
C-H   CN=[C][Si](C)(C)C + hydrogen atom ([H])    369.7
C-Si  CN=C[Si](C)C + methyl radical ([CH3])      378.9
C-H   [CH2][Si](C)(C)C=NC + hydrogen atom ([H])  424.0

**CN=Cc1ccc(C)cc1**

bond  radicals formed                            bond dissociation enthalpy (kJ/mol)
C-N   methyl radical ([CH3]) + Cc1ccc(C=[N])cc1  318.1
C-H   [CH2]N=Cc1ccc(C)cc1 + hydrogen atom ([H])  353.2
C-H   [CH2]c1ccc(C=NC)cc1 + hydrogen atom ([H])  369.9
C-H   CN=[C]c1ccc(C)cc1 + hydrogen atom ([H])    410.3
C-C   CN=Cc1cc[c]cc1 + methyl radical ([CH3])    432.9
C-C   [CH]=NC + Cc1cc[c]cc1                      444.4
C-H   CN=Cc1c[c]c(C)cc1 + hydrogen atom ([H])    471.6
C-H   CN=Cc1[c]cc(C)cc1 + hydrogen atom ([H])    472.2